Computed acidities (gas phase, 298.15 K, machine-learned potential, ±0.6 kcal/mol):

O=C(CO)NCc1ccccc1

ion formed: atom, deprotonation enthalpy (kcal/mol)
O=C(CO)[N-]Cc1ccccc1: N, 346.9
O=C(C[O-])NCc1ccccc1: O, 357.7
O=C([CH-]O)NCc1ccccc1: C, 370.4

O=C(COC(F)(F)F)NCOc1ccccc1

O=C(COC(F)(F)F)[N-]COc1ccccc1: N, 342.1
O=C([CH-]OC(F)(F)F)NCOc1ccccc1: C, 355.6